## Electron affinities of radicals (calculated, isolated molecules, 298.15 K, from a machine-learned potential, ±2 kJ/mol)

radical: anion | electron affinity (kJ/mol)
C=NOC(=O)[CH]c1ccc(OC)cc1: C=NOC(=O)[CH-]c1ccc(OC)cc1 | 191.5